Calculated effects of one substituent (isolated molecules)

Length of the C-C bond

substituent,molecule,length of the C-C bond (Å)
aminomethyl,NCCCCc1ccccc1,1.522
peroxycarboxy,O=C(CCCc1ccccc1)OO,1.525
methylsulfonyl,CS(=O)(=O)CCCc1ccccc1,1.526
fluoromethyl,FCCCCc1ccccc1,1.522
nitrooxy,O=[N+]([O-])OCCCc1ccccc1,1.512
H,CCCc1ccccc1,1.521
acetoxy,CC(=O)OCCCc1ccccc1,1.516
nitro,O=[N+]([O-])CCCc1ccccc1,1.517

Length of the C:N bond

substituent,molecule,length of the C:N bond (Å)
H,[SiH3]c1ccon1,1.314
cyano,N#Cc1cc([SiH3])no1,1.315
benzyl,[SiH3]c1cc(Cc2ccccc2)on1,1.313
methylsulfonyl,CS(=O)(=O)c1cc([SiH3])no1,1.315
mercapto,[SiH3]c1cc(S)on1,1.313
silyl,[SiH3]c1cc([SiH3])on1,1.313
4-aminophenyl,Nc1ccc(-c2cc([SiH3])no2)cc1,1.315
isopropyl,CC(C)c1cc([SiH3])no1,1.313

Length of the N:N bond

substituent,molecule,length of the N:N bond (Å)
dimethylamino,CN(C)c1cc(F)[nH]n1,1.365
chloro,Fc1cc(Cl)n[nH]1,1.356
aminomethyl,NCc1cc(F)[nH]n1,1.355
H,Fc1ccn[nH]1,1.352
ethynyl,C#Cc1cc(F)[nH]n1,1.348
phenyl,Fc1cc(-c2ccccc2)n[nH]1,1.351
cyclopropyl,Fc1cc(C2CC2)n[nH]1,1.356
nitro,O=[N+]([O-])c1cc(F)[nH]n1,1.343